One bond to hydrogen stretched or pressed, calculated positions (Å) and forces (meV/Å, ±9). Atoms in the order of the SMILES, hydrogens last

molecule	bond	relaxed length (Å)	length (Å)	force on H, away from its neighbour (meV/Å)	energy above the relaxed shape (meV)
CC(=O)CC(=O)OCc1ccc(C#N)cc1	C1–H17	1.084	0.953	6566	377

## CC(=O)CC(=O)OCc1ccc(C#N)cc1

27
positions, forces
C -1.330 1.973 0.598 -750 -5993 1770
C -1.153 1.862 2.088 -37 -171 8
O -0.719 2.764 2.763 6 49 -14
C -1.572 0.544 2.739 -28 13 22
C -1.141 -0.636 1.915 8 -5 -12
O -1.857 -1.308 1.218 2 13 15
O 0.190 -0.815 2.015 9 -8 -16
C 0.744 -1.803 1.121 -26 0 -1
C 0.898 -1.225 -0.256 35 14 19
C 1.909 -0.294 -0.503 -6 -13 -12
C 2.041 0.289 -1.753 -29 -22 12
C 1.152 -0.063 -2.772 7 1 20
C 1.280 0.537 -4.069 -1 9 -36
N 1.380 1.020 -5.117 2 -9 28
C 0.141 -0.994 -2.535 1 18 -63
C 0.017 -1.568 -1.278 -22 -22 29
H -1.219 2.881 0.329 759 6252 -1858
H -0.581 1.353 0.100 -21 -86 33
H -2.307 1.595 0.297 33 -62 38
H -2.659 0.525 2.805 21 0 2
H -1.135 0.508 3.732 0 -8 3
H 0.103 -2.681 1.112 6 6 0
H 1.708 -2.049 1.556 7 0 3
H 2.593 -0.024 0.291 0 3 -1
H 2.822 1.009 -1.948 17 16 -8
H -0.542 -1.256 -3.331 11 4 18
H -0.779 -2.270 -1.079 -3 -1 0